## Geometry and vibrations (calculated, gas phase, Å, at the energy minimum)

### O=CN1CCC(F)CC1, C6H10FNO

19
O=CN1CCC(F)CC1 C6H10FNO
C 0.6990 0.2494 1.5283
H -0.4212 1.8568 0.6916
H 0.3636 1.6234 -1.6244
H -0.9726 -2.0817 -0.3926
H 1.6192 0.4812 -1.1136
C 0.6141 0.8515 -0.9027
H 0.7743 -1.8383 -0.3462
H -2.0257 -1.0080 -1.9144
H -0.0572 -1.7072 1.9545
F 1.9967 -0.2645 1.4107
C -1.3800 -0.1163 -1.9273
H 1.3244 2.1183 0.6947
H -1.2844 -0.5259 1.4846
N -0.3322 -0.2346 -1.0782
C -0.1903 -1.3563 -0.1740
H 0.6071 0.6186 2.5495
O -1.6047 0.8422 -2.6404
C -0.2751 -0.8847 1.2738
C 0.5448 1.3761 0.5261

Frequencies (harmonic, cm-1): 41, 149, 157, 290, 316, 339, 390, 401, 486, 515, 656, 698, 806, 822, 852, 929, 965, 1010, 1017, 1026, 1053, 1114, 1130, 1191, 1217, 1232, 1279, 1315, 1371, 1373, 1378, 1396, 1407, 1418, 1427, 1471, 1482, 1483, 1497, 1507, 1747, 2976, 3042, 3048, 3050, 3054, 3081, 3104, 3109, 3111, 3144
Zero-point energy: 425.1 kJ/mol
Entropy at 298.15 K (vibrations below 60 cm^-1 counted as 60): 371.1 J/(mol K)
Rotational constants (GHz): 3.428, 1.125, 0.977

### C=CCC[C@H](CO)c1ccc(N)cc1, C12H17NO

31
C=CCC[C@H](CO)c1ccc(N)cc1 C12H17NO
H 1.8009 -1.5198 -1.0288
H -0.9036 1.7760 -0.7191
C 0.1571 0.6123 1.7661
N -1.1526 -0.8416 -4.4395
H -0.6049 1.3680 1.5528
H -0.5985 -2.0372 4.4568
H 0.6711 0.9383 2.6739
C -1.0885 0.5725 -2.4678
H -2.1478 -1.2427 5.0754
H -2.3329 0.0371 3.0237
H -1.0479 -1.8066 -4.7056
C -0.6241 -0.5339 -3.1837
C -1.4130 -1.3441 4.2902
H 1.9202 -0.1948 0.8528
C 1.8838 1.8965 0.4824
H 0.8041 -2.1366 -3.1897
H -1.0305 -1.0526 1.1192
O 2.8906 1.8781 -0.5114
C 0.4240 -1.2805 -2.6472
C -1.5038 -0.6512 3.1559
C -0.5212 -0.7300 2.0313
H 0.2356 -1.4844 2.2594
C 0.9868 -0.9270 -1.4263
C 1.1623 0.5577 0.6151
H -1.8956 1.1691 -2.8736
H -2.0982 -0.5270 -4.5781
C 0.5279 0.1697 -0.6996
C -0.5194 0.9136 -1.2494
H 2.4787 1.5934 -1.3320
H 1.1515 2.6869 0.2802
H 2.3880 2.1407 1.4165

Frequencies (harmonic, cm-1): 31, 40, 54, 74, 100, 127, 146, 195, 207, 265, 277, 315, 339, 368, 385, 417, 421, 454, 504, 536, 576, 629, 650, 660, 712, 747, 790, 832, 842, 849, 932, 937, 952, 954, 973, 1012, 1026, 1032, 1034, 1054, 1088, 1093, 1109, 1140, 1154, 1198, 1203, 1229, 1232, 1265, 1306, 1309, 1316, 1329, 1337, 1354, 1378, 1390, 1398, 1428, 1459, 1472, 1486, 1501, 1515, 1558, 1631, 1657, 1675, 1694, 2994, 3018, 3025, 3033, 3056, 3078, 3095, 3136, 3145, 3165, 3168, 3181, 3184, 3234, 3568, 3670, 3806
Zero-point energy: 705.3 kJ/mol
Entropy at 298.15 K (vibrations below 60 cm^-1 counted as 60): 507.2 J/(mol K)
Rotational constants (GHz): 0.866, 0.396, 0.308

### O=C(CCc1ccccc1)NCF, C10H12FNO

25
O=C(CCc1ccccc1)NCF C10H12FNO
C -0.1751 0.4337 1.9039
H 1.3542 0.0478 -0.9502
C 1.0633 -1.6184 1.1745
H -2.8446 -0.8427 -1.6983
C 1.2055 -0.2164 1.7257
H -0.9368 2.9840 -1.9228
H 1.8473 0.4091 1.1081
C -2.2105 -0.0832 -1.2627
H -0.0516 1.3726 2.4435
O 0.6235 -2.5214 1.8590
F 3.2330 -0.6448 -0.9432
H 1.3774 -2.8192 -0.3988
C -1.6614 -0.2822 -0.0002
C -0.8432 0.6869 0.5807
C -1.9476 1.0897 -1.9622
H -1.8623 -1.1984 0.5406
C -1.1384 2.0657 -1.3893
H 1.7105 -1.2901 -2.0724
H -2.3762 1.2461 -2.9417
C 1.8693 -0.9003 -1.0711
N 1.4251 -1.8512 -0.1286
H -0.7879 -0.2254 2.5180
H 0.0374 2.6253 0.3159
C -0.5918 1.8631 -0.1270
H 1.6811 -0.3303 2.6985

Frequencies (harmonic, cm-1): 29, 51, 57, 80, 93, 124, 190, 293, 353, 362, 412, 450, 487, 502, 551, 581, 628, 631, 710, 714, 769, 781, 792, 864, 922, 956, 983, 991, 1000, 1007, 1019, 1025, 1050, 1075, 1104, 1169, 1178, 1200, 1212, 1220, 1236, 1304, 1324, 1335, 1362, 1367, 1400, 1442, 1488, 1494, 1498, 1505, 1533, 1539, 1631, 1654, 1762, 3058, 3074, 3101, 3110, 3129, 3163, 3167, 3174, 3187, 3195, 3208, 3625
Zero-point energy: 542.4 kJ/mol
Entropy at 298.15 K (vibrations below 60 cm^-1 counted as 60): 461.9 J/(mol K)
Rotational constants (GHz): 1.096, 0.593, 0.511

### CC(=O)[C@H]1CC[C@H]2CCCC[C@@]2(F)S1, C11H17FOS

31
CC(=O)[C@H]1CC[C@H]2CCCC[C@@]2(F)S1 C11H17FOS
C -0.2511 -2.5519 -1.4830
H -2.6105 -0.0374 -1.4476
H -1.8235 -1.9499 -2.8393
O 0.8674 3.3840 0.0417
H -2.1423 -0.8945 0.8004
H -0.7271 -3.1186 0.5329
C 3.0733 2.4897 -0.0095
H 3.3526 1.5504 -0.4856
H 3.2792 3.3210 -0.6761
H 0.9999 -2.9382 0.2593
C -1.6430 -0.5040 -1.2534
H -0.8954 0.0846 -1.7926
H -1.1123 1.7007 -0.2596
C 0.0241 -2.5185 0.0135
H -0.2063 -3.5837 -1.8319
H 1.8086 1.2360 2.0763
H -2.3216 1.4022 0.9654
H 0.5226 -1.9972 -2.0194
C -1.6118 -1.9339 -1.7697
C 1.6148 2.4899 0.3681
C -1.3504 -0.3819 0.2448
C -0.0744 -1.1287 0.6255
C -0.3046 1.4835 1.6961
C -1.3265 1.1083 0.6314
S 1.4144 -0.1958 0.2112
H 3.6756 2.5859 0.8950
H -0.4547 0.8962 2.5984
H -2.3901 -2.5256 -1.2790
C 1.1353 1.3189 1.2214
F -0.0896 -1.3274 2.0153
H -0.4326 2.5358 1.9497

Frequencies (harmonic, cm-1): 26, 34, 93, 113, 126, 185, 189, 239, 247, 300, 316, 355, 371, 394, 409, 447, 468, 512, 529, 542, 571, 607, 623, 731, 784, 798, 854, 871, 877, 921, 939, 953, 965, 990, 1004, 1041, 1045, 1068, 1094, 1100, 1121, 1143, 1169, 1177, 1193, 1200, 1232, 1265, 1287, 1296, 1302, 1320, 1358, 1369, 1370, 1382, 1384, 1393, 1393, 1398, 1407, 1470, 1485, 1486, 1487, 1489, 1496, 1502, 1507, 1771, 3019, 3023, 3029, 3036, 3040, 3043, 3050, 3055, 3069, 3076, 3083, 3089, 3095, 3097, 3115, 3129, 3164
Zero-point energy: 698.6 kJ/mol
Entropy at 298.15 K (vibrations below 60 cm^-1 counted as 60): 481.4 J/(mol K)
Rotational constants (GHz): 1.053, 0.447, 0.435